**Reaction thermochemistry, computed (gas phase, 298.15 K, ±2 kJ/mol)**

reaction: type | ΔH (kJ/mol) | ΔG (kJ/mol)
- NC=CCCN + chlorine (ClCl) → NC=CC(Cl)CN + hydrogen chloride (Cl): chlorination of a saturated carbon | -127.3 | -128.9
- NC=CCCN + water (O) → NCCCC(N)O: addition of water to the C=C bond | -37.3 | 5.7
- CCCC=NCCl + water (O) → CCCC=NCO + hydrogen chloride (Cl): exchange of chlorine for hydroxyl | 9.8 | 11.6
- CCCC=NCCl + chlorine (ClCl) → CCC(Cl)C=NCCl + hydrogen chloride (Cl): chlorination of a saturated carbon | -123.7 | -120.8
- COC1CCN(Br)C1 + chlorine (ClCl) → COC1CN(Br)CC1Cl + hydrogen chloride (Cl): chlorination of a saturated carbon | -121.0 | -118.5
- COC1CCN(Br)C1 + chlorine (ClCl) → COC1CC(Cl)N(Br)C1 + hydrogen chloride (Cl): chlorination of a saturated carbon | -137.6 | -134.5
- O=C=NCCO + methane (C) → CCN=C=O + methanol (CO): exchange of groups with methane | 25.9 | 17.0
- O=C=NCCO → O=C=NCC=O + hydrogen ([H][H]): loss of hydrogen from the alcohol | 76.3 | 41.2